## Effects of one substituent, calculated (gas phase, 298.15 K, from a machine-learned potential, ±0.03 eV)

### Bond dissociation enthalpy

{"substituent": "4-cyanophenyl", "molecule": "CC(=O)C(N)(O)Cc1ccc(C#N)cc1", "product": "CC(=O)[C](N)O + [CH2]c1ccc(C#N)cc1", "bond_dissociation_enthalpy_ev": 2.368}
{"substituent": "4-methoxyphenyl", "molecule": "COc1ccc(CC(N)(O)C(C)=O)cc1", "product": "[CH2]c1ccc(OC)cc1 + CC(=O)[C](N)O", "bond_dissociation_enthalpy_ev": 2.395}
{"substituent": "4-fluorophenyl", "molecule": "CC(=O)C(N)(O)Cc1ccc(F)cc1", "product": "CC(=O)[C](N)O + [CH2]c1ccc(F)cc1", "bond_dissociation_enthalpy_ev": 2.412}
{"substituent": "4-pyridyl", "molecule": "CC(=O)C(N)(O)Cc1ccncc1", "product": "CC(=O)[C](N)O + [CH2]c1ccncc1", "bond_dissociation_enthalpy_ev": 2.433}
{"substituent": "H", "molecule": "CC(=O)C(C)(N)O", "product": "CC(=O)[C](N)O + [CH3]", "bond_dissociation_enthalpy_ev": 2.933}
{"substituent": "cyanomethyl", "molecule": "CC(=O)C(N)(O)CCC#N", "product": "CC(=O)[C](N)O + [CH2]CC#N", "bond_dissociation_enthalpy_ev": 2.955}

{"substituent": "bromo", "molecule": "CC(=O)Nc1cccc(C(=O)NCBr)c1", "product": "CC(=O)Nc1cccc([C]=O)c1 + [NH]CBr", "bond_dissociation_enthalpy_ev": 4.205}
{"substituent": "mercapto", "molecule": "CC(=O)Nc1cccc(C(=O)NCS)c1", "product": "CC(=O)Nc1cccc([C]=O)c1 + [NH]CS", "bond_dissociation_enthalpy_ev": 4.212}
{"substituent": "vinyl", "molecule": "C=CCNC(=O)c1cccc(NC(C)=O)c1", "product": "C=CC[NH] + CC(=O)Nc1cccc([C]=O)c1", "bond_dissociation_enthalpy_ev": 4.214}
{"substituent": "amino", "molecule": "CC(=O)Nc1cccc(C(=O)NCN)c1", "product": "CC(=O)Nc1cccc([C]=O)c1 + [NH]CN", "bond_dissociation_enthalpy_ev": 4.223}
{"substituent": "methoxycarbonyl", "molecule": "COC(=O)CNC(=O)c1cccc(NC(C)=O)c1", "product": "COC(=O)C[NH] + CC(=O)Nc1cccc([C]=O)c1", "bond_dissociation_enthalpy_ev": 4.227}
{"substituent": "acetyl", "molecule": "CC(=O)CNC(=O)c1cccc(NC(C)=O)c1", "product": "CC(=O)C[NH] + CC(=O)Nc1cccc([C]=O)c1", "bond_dissociation_enthalpy_ev": 4.256}
{"substituent": "hydroxy", "molecule": "CC(=O)Nc1cccc(C(=O)NCO)c1", "product": "CC(=O)Nc1cccc([C]=O)c1 + [NH]CO", "bond_dissociation_enthalpy_ev": 4.262}
{"substituent": "acetoxy", "molecule": "CC(=O)Nc1cccc(C(=O)NCOC(C)=O)c1", "product": "CC(=O)Nc1cccc([C]=O)c1 + CC(=O)OC[NH]", "bond_dissociation_enthalpy_ev": 4.295}

### Imine formation with methylamine with CN

{"substituent": "bromo", "molecule": "O=C(CO)CBr", "product": "CN=C(CO)CBr + O", "reaction_enthalpy_ev": -0.127}
{"substituent": "2-furyl", "molecule": "O=C(CO)Cc1ccco1", "product": "CN=C(CO)Cc1ccco1 + O", "reaction_enthalpy_ev": -0.072}
{"substituent": "4-aminophenyl", "molecule": "Nc1ccc(CC(=O)CO)cc1", "product": "CN=C(CO)Cc1ccc(N)cc1 + O", "reaction_enthalpy_ev": -0.057}
{"substituent": "silyl", "molecule": "O=C(CO)C[SiH3]", "product": "CN=C(CO)C[SiH3] + O", "reaction_enthalpy_ev": -0.056}
{"substituent": "fluoromethyl", "molecule": "O=C(CO)CCF", "product": "CN=C(CO)CCF + O", "reaction_enthalpy_ev": -0.053}
{"substituent": "4-methylphenyl", "molecule": "Cc1ccc(CC(=O)CO)cc1", "product": "CN=C(CO)Cc1ccc(C)cc1 + O", "reaction_enthalpy_ev": -0.052}
{"substituent": "chloromethyl", "molecule": "O=C(CO)CCCl", "product": "CN=C(CO)CCCl + O", "reaction_enthalpy_ev": -0.044}
{"substituent": "methyl", "molecule": "CCC(=O)CO", "product": "CCC(CO)=NC + O", "reaction_enthalpy_ev": -0.032}